Reaction thermochemistry, computed (isolated molecules, 298.15 K, from a machine-learned potential, ±0.9 kcal/mol)

reaction	type	reaction enthalpy (kcal/mol)
Nc1ccc(C=C=CCC(F)(F)F)cc1 + Br = Nc1ccc(CC(Br)=CCC(F)(F)F)cc1	addition of hydrogen bromide to the C=C bond	-25.3
Nc1ccc(C=C=CCC(F)(F)F)cc1 + ClCl = Nc1ccc(C=C=CCC(F)(F)F)cc1Cl + Cl	chlorination of the aromatic ring	-30.5